## Bond lengths and angles, calculated (isolated molecules, atoms numbered as in the SMILES, hydrogens last)

### OC[C@H]1CCC[C@@H](N(O)CSc2cccs2)c2nnccc21

bond,length (Å)
O1-C2,1.416
C2-C3,1.521
C3-C4,1.546
C4-C5,1.527
C5-C6,1.526
C6-C7,1.544
C7-N8,1.461
N8-O9,1.436
N8-C10,1.448
C10-S11,1.810
S11-C12,1.748
C12:C13,1.371
C13:C14,1.419
C14:C15,1.369
C15:S16,1.707
C7-C17,1.511
C17:N18,1.329
N18:N19,1.334
N19:C20,1.325
C20:C21,1.395
C21:C22,1.377
C22-C3,1.506
S16:C12,1.721
C22:C17,1.410

angle,value (degrees)
O1-C2-C3,113.8
C2-C3-C4,108.9
C2-C3-C22,113.8
C4-C3-C22,111.7
C3-C4-C5,115.6
C4-C5-C6,115.3
C5-C6-C7,114.8
C6-C7-N8,114.9
C6-C7-C17,112.8
N8-C7-C17,109.8
C7-N8-O9,109.2
C7-N8-C10,114.3
O9-N8-C10,103.9
N8-C10-S11,112.5

### CS(=O)(=O)[C@H]1CCCN(C#N)S[C@H]1/N=C\c1cccnn1

bond,length (Å)
C1-S2,1.765
S2=O3,1.437
S2=O4,1.435
S2-C5,1.804
C5-C6,1.529
C6-C7,1.534
C7-C8,1.517
C8-N9,1.473
N9-C10,1.333
C10#N11,1.164
N9-S12,1.691
S12-C13,1.828
C13-N14,1.453
N14=C15,1.273
C15-C16,1.482
C16:C17,1.396
C17:C18,1.376
C18:C19,1.392
C19:N20,1.333
N20:N21,1.327
C13-C5,1.527
N21:C16,1.335

angle,value (degrees)
C1-S2-O3,107.5
C1-S2-O4,108.2
C1-S2-C5,107.1
O3-S2-O4,120.0
O3-S2-C5,106.1
O4-S2-C5,107.4
S2-C5-C6,110.9
S2-C5-C13,111.5
C6-C5-C13,116.5
C5-C6-C7,113.8
C6-C7-C8,114.6
C7-C8-N9,112.4
C8-N9-C10,119.0
C8-N9-S12,123.6

### CS(=O)(=O)[C@H]1CCCN(C#N)S[C@@H]1/N=C/c1cccnn1

bond,length (Å)
C1-S2,1.767
S2=O3,1.435
S2=O4,1.436
S2-C5,1.805
C5-C6,1.534
C6-C7,1.533
C7-C8,1.517
C8-N9,1.471
N9-C10,1.339
C10#N11,1.162
N9-S12,1.687
S12-C13,1.819
C13-N14,1.448
N14=C15,1.271
C15-C16,1.470
C16:C17,1.400
C17:C18,1.374
C18:C19,1.396
C19:N20,1.330
N20:N21,1.330
C13-C5,1.539
N21:C16,1.333

angle,value (degrees)
C1-S2-O3,107.2
C1-S2-O4,108.4
C1-S2-C5,105.6
O3-S2-O4,120.0
O3-S2-C5,107.1
O4-S2-C5,107.7
S2-C5-C6,106.6
S2-C5-C13,109.9
C6-C5-C13,118.5
C5-C6-C7,113.0
C6-C7-C8,115.2
C7-C8-N9,114.2
C8-N9-C10,119.1
C8-N9-S12,118.5